Bond strengths of C#CC=CC(=O)CSC (computed, isolated molecules, 298.15 K, from a machine-learned potential, ±0.5 kcal/mol)

| bond | radicals formed | bond dissociation enthalpy (kcal/mol) |
| --- | --- | --- |
| C-S | C#CC=CC([CH2])=O + C[S] | 68.6 |
| C-S | C#CC=CC(=O)C[S] + [CH3] (methyl radical) | 75.5 |
| C-C | C#CC=C[C]=O + [CH2]SC | 76.9 |
| C-H | C#CC=CC(=O)[CH]SC + [H] (hydrogen atom) | 85.3 |
| C-H | C#CC=CC(=O)CS[CH2] + [H] (hydrogen atom) | 94.7 |
| C-C | [CH]=CC#C + CSC[C]=O | 98.9 |
| C-H | C#C[C]=CC(=O)CSC + [H] (hydrogen atom) | 100.7 |
| C-H | C#CC=[C]C(=O)CSC + [H] (hydrogen atom) | 112.1 |
| C-H | [C]#CC=CC(=O)CSC + [H] (hydrogen atom) | 131.9 |
| C-C | [C]#C + [CH]=CC(=O)CSC | 138.3 |